**Bond dissociation enthalpy by substituent, calculated (gas phase, 298.15 K, from a machine-learned potential, ±2 kJ/mol)**

substituent	molecule	product	bond dissociation enthalpy (kJ/mol)
methylthio	CSCCCc1ccccc1	[CH2]SC + [CH2]Cc1ccccc1	346.7
amino	NCCCc1ccccc1	[CH2]N + [CH2]Cc1ccccc1	347.4
tert-butyl	CC(C)(C)CCCc1ccccc1	[CH2]C(C)(C)C + [CH2]Cc1ccccc1	374.3
benzyl	c1ccc(CCCCc2ccccc2)cc1	[CH2]Cc1ccccc1 + [CH2]Cc1ccccc1	378.4
acetoxy	CC(=O)OCCCc1ccccc1	[CH2]OC(C)=O + [CH2]Cc1ccccc1	379.0
methoxymethyl	COCCCCc1ccccc1	[CH2]COC + [CH2]Cc1ccccc1	378.1
acetamido	CC(=O)NCCCc1ccccc1	[CH2]NC(C)=O + [CH2]Cc1ccccc1	355.5
aminomethyl	NCCCCc1ccccc1	[CH2]CN + [CH2]Cc1ccccc1	375.4
nitrooxy	O=[N+]([O-])OCCCc1ccccc1	[CH2]O[N+](=O)[O-] + [CH2]Cc1ccccc1	384.0
nitro	O=[N+]([O-])CCCc1ccccc1	[CH2][N+](=O)[O-] + [CH2]Cc1ccccc1	386.1
cyclopropyl	c1ccc(CCCC2CC2)cc1	[CH2]Cc1ccccc1 + [CH2]C1CC1	364.3
peroxycarboxy	O=C(CCCc1ccccc1)OO	[CH2]C(=O)OO + [CH2]Cc1ccccc1	367.2
methylsulfonyl	CS(=O)(=O)CCCc1ccccc1	[CH2]S(C)(=O)=O + [CH2]Cc1ccccc1	394.5
mercapto	SCCCc1ccccc1	[CH2]S + [CH2]Cc1ccccc1	353.5
dimethoxyphosphoryl	COP(=O)(CCCc1ccccc1)OC	[CH2]P(=O)(OC)OC + [CH2]Cc1ccccc1	384.8
H	CCCc1ccccc1	[CH3] + [CH2]Cc1ccccc1	376.6
methoxycarbonyl	COC(=O)CCCc1ccccc1	[CH2]C(=O)OC + [CH2]Cc1ccccc1	364.7
propargyl	C#CCCCCc1ccccc1	C#CC[CH2] + [CH2]Cc1ccccc1	379.9
2-oxopropyl	CC(=O)CCCCc1ccccc1	[CH2]CC(C)=O + [CH2]Cc1ccccc1	377.3
diazomethyl	[N-]=[N+]=CCCCc1ccccc1	[CH2]C=[N+]=[N-] + [CH2]Cc1ccccc1	304.1
fluoromethyl	FCCCCc1ccccc1	[CH2]CF + [CH2]Cc1ccccc1	380.4
methoxy	COCCCc1ccccc1	[CH2]OC + [CH2]Cc1ccccc1	368.0
vinyl	C=CCCCc1ccccc1	[CH2]C=C + [CH2]Cc1ccccc1	316.6
trifluoromethyl	FC(F)(F)CCCc1ccccc1	[CH2]C(F)(F)F + [CH2]Cc1ccccc1	392.5

substituent	molecule	product	bond dissociation enthalpy (kJ/mol)
2-thienyl	COC(=O)CCc1cccs1	COC(=O)[CH]Cc1cccs1 + [H]	397.4
silyl	COC(=O)CC[SiH3]	COC(=O)[CH]C[SiH3] + [H]	380.1
hydroxymethyl	COC(=O)CCCO	COC(=O)[CH]CCO + [H]	393.6
peroxycarboxy	COC(=O)CCC(=O)OO	COC(=O)[CH]CC(=O)OO + [H]	403.1
allyl	C=CCCCC(=O)OC	C=CCC[CH]C(=O)OC + [H]	395.6
propargyl	C#CCCCC(=O)OC	C#CCC[CH]C(=O)OC + [H]	397.5
bromo	COC(=O)CCBr	COC(=O)[CH]CBr + [H]	391.0
fluoro	COC(=O)CCF	COC(=O)[CH]CF + [H]	400.9
H	CCC(=O)OC	C[CH]C(=O)OC + [H]	391.7
dimethylphosphoryl	COC(=O)CCP(C)(C)=O	COC(=O)[CH]CP(C)(C)=O + [H]	386.3
cyanomethyl	COC(=O)CCCC#N	COC(=O)[CH]CCC#N + [H]	399.6
nitroamino	COC(=O)CCN[N+](=O)[O-]	COC(=O)[CH]CN[N+](=O)[O-] + [H]	404.8
hydroperoxy	COC(=O)CCOO	COC(=O)[CH]COO + [H]	397.0
nitrosooxy	COC(=O)CCON=O	COC(=O)[CH]CON=O + [H]	402.3
fluoromethyl	COC(=O)CCCF	COC(=O)[CH]CCF + [H]	397.6
4-methylphenyl	COC(=O)CCc1ccc(C)cc1	COC(=O)[CH]Cc1ccc(C)cc1 + [H]	394.1
methylperoxy	COOCCC(=O)OC	COOC[CH]C(=O)OC + [H]	402.7
ethyl	CCCCC(=O)OC	CCC[CH]C(=O)OC + [H]	393.5
vinyl	C=CCCC(=O)OC	C=CC[CH]C(=O)OC + [H]	395.4

substituent	molecule	product	bond dissociation enthalpy (kJ/mol)
phenyl	CC(C)(C)C(C)(C)Cc1ccccc1	C[C](Cc1ccccc1)C(C)(C)C + [CH3]	349.9
methylsulfonyl	CC(C)(C)C(C)(C)CS(C)(=O)=O	C[C](CS(C)(=O)=O)C(C)(C)C + [CH3]	334.8
acetamido	CC(=O)NCC(C)(C)C(C)(C)C	C[C](CNC(C)=O)C(C)(C)C + [CH3]	355.1
cyclopropyl	CC(C)(C)C(C)(C)CC1CC1	C[C](CC1CC1)C(C)(C)C + [CH3]	349.5
carbamoyl	CC(C)(C)C(C)(C)CC(N)=O	C[C](CC(N)=O)C(C)(C)C + [CH3]	347.6
hydroxy	CC(C)(C)C(C)(C)CO	C[C](CO)C(C)(C)C + [CH3]	352.9
nitro	CC(C)(C)C(C)(C)C[N+](=O)[O-]	C[C](C[N+](=O)[O-])C(C)(C)C + [CH3]	346.0
acetoxy	CC(=O)OCC(C)(C)C(C)(C)C	C[C](COC(C)=O)C(C)(C)C + [CH3]	349.8
H	CC(C)(C)C(C)(C)C	[CH3] + C[C](C)C(C)(C)C	354.9
ethynyl	C#CCC(C)(C)C(C)(C)C	C#CC[C](C)C(C)(C)C + [CH3]	355.8
vinyl	C=CCC(C)(C)C(C)(C)C	C=CC[C](C)C(C)(C)C + [CH3]	351.3
methyl	CCC(C)(C)C(C)(C)C	CC[C](C)C(C)(C)C + [CH3]	349.4
methylthio	CSCC(C)(C)C(C)(C)C	CSC[C](C)C(C)(C)C + [CH3]	340.2
hydroxymethyl	CC(C)(C)C(C)(C)CCO	C[C](CCO)C(C)(C)C + [CH3]	347.2
isopropyl	CC(C)CC(C)(C)C(C)(C)C	C[C](CC(C)C)C(C)(C)C + [CH3]	337.8
acetyl	CC(=O)CC(C)(C)C(C)(C)C	C[C](CC(C)=O)C(C)(C)C + [CH3]	344.2
aminomethyl	CC(C)(C)C(C)(C)CCN	C[C](CCN)C(C)(C)C + [CH3]	346.3
formyl	CC(C)(C)C(C)(C)CC=O	C[C](CC=O)C(C)(C)C + [CH3]	346.7
cyano	CC(C)(C)C(C)(C)CC#N	C[C](CC#N)C(C)(C)C + [CH3]	357.1
carboxy	CC(C)(C)C(C)(C)CC(=O)O	C[C](CC(=O)O)C(C)(C)C + [CH3]	349.8
fluoro	CC(C)(C)C(C)(C)CF	C[C](CF)C(C)(C)C + [CH3]	352.5
methoxy	COCC(C)(C)C(C)(C)C	COC[C](C)C(C)(C)C + [CH3]	353.8
ethyl	CCCC(C)(C)C(C)(C)C	CCC[C](C)C(C)(C)C + [CH3]	348.6
benzyl	CC(C)(C)C(C)(C)CCc1ccccc1	C[C](CCc1ccccc1)C(C)(C)C + [CH3]	348.1
tert-butyl	CC(C)(C)CC(C)(C)C(C)(C)C	C[C](CC(C)(C)C)C(C)(C)C + [CH3]	325.8
amino	CC(C)(C)C(C)(C)CN	C[C](CN)C(C)(C)C + [CH3]	353.7
dimethylamino	CN(C)CC(C)(C)C(C)(C)C	C[C](CN(C)C)C(C)(C)C + [CH3]	339.5
methoxycarbonyl	COC(=O)CC(C)(C)C(C)(C)C	COC(=O)C[C](C)C(C)(C)C + [CH3]	350.0
mercapto	CC(C)(C)C(C)(C)CS	C[C](CS)C(C)(C)C + [CH3]	343.9
chloro	CC(C)(C)C(C)(C)CCl	C[C](CCl)C(C)(C)C + [CH3]	340.3
trifluoromethyl	CC(C)(C)C(C)(C)CC(F)(F)F	C[C](CC(F)(F)F)C(C)(C)C + [CH3]	342.4
bromo	CC(C)(C)C(C)(C)CBr	C[C](CBr)C(C)(C)C + [CH3]	330.4